# Bond lengths and angles of CC(=O)CC1CC1 (computed, isolated molecules, atoms numbered as in the SMILES, hydrogens last)

bond   length (Å)
C1-C2  1.508
C2=O3  1.210
C2-C4  1.516
C4-C5  1.499
C5-C6  1.501
C6-C7  1.506
C7-C5  1.499

angle     value (degrees)
C1-C2-O3  121.9
C1-C2-C4  116.1
O3-C2-C4  122.1
C2-C4-C5  113.7
C4-C5-C6  119.1
C4-C5-C7  119.1
C6-C5-C7  60.3
C5-C6-C7  59.8
C6-C7-C5  60.0